**Geometry, computed (gas phase, Å, at the energy minimum)**

OC(O)CC#C[C@@H]1COC[C@H]1Cl, C8H11ClO3

Rotational constants (GHz): 1.314, 0.430, 0.360

23
OC(O)CC#C[C@@H]1COC[C@H]1Cl C8H11ClO3
O 0.620 0.923 3.414
H 0.957 0.711 -3.715
C -0.820 -0.152 0.232
C 1.348 -0.134 1.464
C -0.633 -0.244 -3.220
H 1.628 0.704 0.830
H -2.232 0.968 -2.467
Cl 2.147 -1.571 0.803
C -0.483 0.875 2.507
H -1.398 0.701 3.069
O 0.188 0.896 -3.170
O 0.080 -1.407 -2.932
H 2.627 0.662 3.048
H 1.742 -0.823 3.465
H -0.564 1.824 1.973
H -2.537 -0.772 -2.401
C -1.305 -0.046 -0.868
H -0.411 -1.218 1.993
C -0.172 -0.259 1.528
H 0.338 -1.368 -2.002
C 1.690 0.123 2.921
H -1.029 -0.392 -4.225
C -1.784 -0.000 -2.246

COCCSCCOC, C6H14O2S

Rotational constants (GHz): 1.646, 0.844, 0.626

23
COCCSCCOC C6H14O2S
H -2.192 2.071 1.311
H -1.985 -1.931 -0.666
S -0.686 -0.464 -2.012
H -3.909 1.758 0.971
H 2.312 0.022 2.056
H 3.544 0.429 0.842
C 1.095 -0.749 -2.104
H -3.088 0.880 2.281
H 2.123 1.476 1.049
H 1.361 -0.511 -3.134
O 1.755 -0.354 0.150
H 1.647 1.148 -1.262
H 2.997 0.006 -1.451
H -0.282 -1.937 -0.177
C 2.473 0.440 1.066
H -1.569 -0.906 1.599
H 1.306 -1.807 -1.943
C -1.119 -1.303 -0.462
O -2.658 0.306 0.337
C 1.937 0.095 -1.176
C -1.451 -0.349 0.659
H -0.642 0.376 0.788
C -2.971 1.303 1.278

CN(C)CC(=O)/C=C\C(C)(C)C, C10H19NO

Rotational constants (GHz): 1.942, 0.444, 0.424

31
CN(C)CC(=O)/C=C\C(C)(C)C C10H19NO
H 2.634 -2.492 -3.127
H 0.041 -0.476 2.086
C -2.598 0.313 1.862
C -1.335 1.146 1.613
H -1.233 2.230 -0.290
H 0.848 -2.725 -1.288
C 2.591 -0.743 -1.094
H 1.459 -1.594 -4.110
C -1.058 1.241 0.126
H -1.781 2.550 3.199
O -0.703 -1.762 0.371
C -0.148 0.553 2.375
H 3.002 -0.847 -3.679
H -2.832 0.321 2.928
H -0.702 3.198 1.960
H 2.139 -0.271 -0.222
H 3.031 -1.702 -0.780
H -3.449 0.735 1.326
H -0.361 0.572 3.445
H -2.452 -0.714 1.540
H -0.434 0.687 -1.775
C -1.576 2.567 2.128
H 3.389 -0.097 -1.455
C 0.509 -1.751 -1.668
C -0.308 -1.094 -0.566
N 1.596 -0.916 -2.140
H -0.174 -1.936 -2.503
H -2.430 3.025 1.627
C -0.618 0.338 -0.767
C 2.205 -1.498 -3.323
H 0.752 1.144 2.201

N#CC/C=C/CCl, C5H6ClN

Rotational constants (GHz): 7.188, 0.855, 0.772

13
N#CC/C=C/CCl C5H6ClN
H 1.682 0.072 -0.008
C -0.159 2.033 0.618
N -2.087 -2.322 -0.655
H -1.363 0.295 0.112
H -0.608 2.193 1.596
Cl 1.536 2.562 0.744
H 0.902 -1.838 -1.490
C -0.328 0.613 0.191
C 0.443 -1.670 -0.515
H 0.940 -2.347 0.182
H -0.642 2.703 -0.090
C 0.650 -0.243 -0.086
C -0.965 -2.051 -0.599

N#CC/C=C\CCl, C5H6ClN

Rotational constants (GHz): 6.300, 0.824, 0.802

13
N#CC/C=C\CCl C5H6ClN
H -0.320 -1.631 0.543
H -0.211 -2.450 -1.016
H 0.354 1.663 -1.176
C -0.632 -1.597 -0.494
C 1.559 1.209 1.362
H -0.261 0.196 1.477
C -0.277 -0.321 -1.173
H -0.386 1.918 1.191
C 0.174 1.022 0.920
C 0.093 0.807 -0.567
Cl -2.412 -1.840 -0.504
N 2.657 1.353 1.691
H -0.337 -0.329 -2.254

CO/C=C/C(=O)OCS, C5H8O3S

Rotational constants (GHz): 4.246, 0.512, 0.495

17
CO/C=C/C(=O)OCS C5H8O3S
C 0.034 0.451 0.369
H -0.628 3.266 2.901
C 0.176 0.391 1.703
C 0.345 -0.749 -0.409
O 0.153 -0.521 -1.729
C -0.499 2.603 2.054
O -0.055 1.363 2.587
C 0.410 -1.643 -2.569
H 0.477 -1.242 -3.574
H 1.344 -2.114 -2.279
H -0.581 -3.417 -1.410
O 0.723 -1.812 0.025
H 0.244 3.011 1.369
S -0.909 -2.866 -2.583
H -1.448 2.475 1.532
H -0.298 1.326 -0.164
H 0.512 -0.520 2.178